**Calculated tautomers (isolated molecules, 298.15 K, ±0.3 to 1 kcal/mol)**

tautomer A                               tautomer B                                  ΔH (A to B) (kcal/mol)  ΔG (A to B) (kcal/mol)
Nc1nc(Br)no1                             N=c1nc(Br)[nH]o1                            22.9                    23.0
Nc1nc(Br)no1                             N=c1[nH]c(Br)no1                            12.8                    12.6
CSSCC(C)=O                               CSSC=C(C)O                                  5.2                     5.8
CSSCC(C)=O                               C=C(O)CSSC                                  10.0                    11.0
C#CC1(NC(=O)C23CCCCC2NCO3)Cc2ncc(C)nc21  C#CC1(N=C(O)C23CCCCC2NCO3)Cc2ncc(C)nc21     14.3                    14.3
C#CC1(NC(=O)C23CCCCC2NCO3)Cc2ncc(C)nc21  C#CC1(N=C(O)C23CCCCC2NCO3)CC2=C1NC(=C)C=N2  34.7                    35.0
C#CC1(NC(=O)C23CCCCC2NCO3)Cc2ncc(C)nc21  C#CC1(NC(=O)C23CCCCC2NCO3)CC2=C1NC(=C)C=N2  22.1                    22.3